# Tautomers (computed, isolated molecules, 298.15 K, ±1.4 kJ/mol)

tautomer A: tautomer B; ΔH (A to B) (kJ/mol); ΔG (A to B) (kJ/mol); B at equilibrium (%)
- OC=CC(O)=NO: O=CCC(=O)NO; -34; -36; >99
- O=CCC(O)N=O: O=CCC(=O)NO; -109; -108; >99
- O=CCC(O)=NO: O=CCC(=O)NO; -14; -11; >99
- O=C(C=CO)NO: O=CCC(=O)NO; 6; 2; 30
- C=C(O)OC=C(O)O: CC(=O)OCC(=O)O; -214; -213; >99
- C=C(O)OCC(=O)O: CC(=O)OCC(=O)O; -113; -118; >99
- CC(=O)OC=C(O)O: CC(=O)OCC(=O)O; -104; -106; >99
- CP(C)C=C(O)O: CP(C)CC(=O)O; -83; -83; >99
- CS(=O)(=O)C=C(O)O: CS(=O)(=O)CC(=O)O; -53; -56; >99
- CS(=O)C=C(O)O: CS(=O)CC(=O)O; -64; -64; >99
- C[Si](C)(C)C=C(O)O: C[Si](C)(C)CC(=O)O; -101; -100; >99